Distorted molecules: calculated positions (Å) and forces (eV/Å, ±0.009); atoms in the order of the SMILES, hydrogens last

## FC(F)(F)O/C=C\[C@H]1C[C@H]1Cl

Energy above the relaxed shape: 8.028 eV

Positions:
F1 0.443 -1.870 3.332
C2 0.209 -0.651 3.041
F3 1.038 0.282 2.967
F4 -0.793 -0.379 3.460
O5 -0.323 -0.710 1.504
C6 0.641 -1.092 0.767
C7 0.654 -0.709 -0.728
C8 -0.665 -0.026 -0.962
C9 -0.561 1.394 -1.191
C10 -0.492 0.848 -2.380
Cl11 0.940 1.283 -3.098
H12 1.544 -1.588 1.097
H13 1.253 -0.980 -1.423
H14 -1.739 -0.589 -1.087
H15 -1.832 1.851 -0.795
H16 0.071 1.870 -0.550
H17 -1.213 0.970 -3.229

Forces:
F1 3.261 -1.696 1.019
C2 4.669 -3.877 -11.005
F3 3.522 1.073 1.486
F4 -13.468 5.224 8.471
O5 0.101 -0.086 3.007
C6 3.482 0.534 -9.351
C7 -6.369 0.295 11.272
C8 -0.522 -3.018 -4.309
C9 -9.228 4.308 8.401
C10 -1.704 -2.102 -5.527
Cl11 3.652 -0.245 -1.846
H12 -0.188 -0.210 0.756
H13 4.101 -1.959 -4.124
H14 2.969 1.350 0.808
H15 3.630 -0.677 -1.406
H16 2.224 1.644 0.636
H17 -0.134 -0.558 1.713

## CC(=O)N/C=C/[C@H]1C[C@@H]1Oc1ccccc1

Energy above the relaxed shape: 1.797 eV

Positions:
C1 2.643 3.357 -3.505
C2 2.517 2.069 -2.700
O3 2.716 0.908 -3.229
N4 1.993 2.241 -1.430
C5 1.747 1.107 -0.625
C6 1.187 1.230 0.616
C7 0.899 0.107 1.492
C8 0.959 0.200 3.051
C9 -0.417 0.008 2.253
O10 -1.000 -1.227 2.492
C11 -1.691 -1.718 1.446
C12 -1.793 -1.082 0.273
C13 -2.627 -1.737 -0.742
C14 -3.252 -2.926 -0.495
C15 -3.123 -3.511 0.774
C16 -2.330 -2.847 1.735
H17 2.820 4.127 -2.826
H18 3.400 3.122 -4.335
H19 1.694 3.459 -4.064
H20 1.670 3.095 -1.139
H21 2.017 0.164 -1.010
H22 0.937 2.270 0.996
H23 1.227 -0.848 1.179
H24 1.203 -0.542 3.602
H25 1.128 1.257 3.351
H26 -1.063 0.859 2.138
H27 -1.272 -0.173 0.007
H28 -2.652 -1.235 -1.698
H29 -3.917 -3.384 -1.300
H30 -3.651 -4.444 1.026
H31 -2.237 -3.346 2.748

Forces:
C1 0.115 -3.094 -2.143
C2 -0.510 -3.060 -1.902
O3 -0.411 4.065 2.267
N4 1.432 -3.839 -1.446
C5 -1.082 1.615 2.023
C6 0.416 1.559 -0.864
C7 -0.554 -1.009 1.749
C8 -3.861 6.796 -5.676
C9 2.918 0.615 1.323
O10 0.987 0.951 0.502
C11 1.025 1.578 1.252
C12 -1.718 -0.613 -3.883
C13 1.947 1.848 1.094
C14 -1.461 -1.082 -0.930
C15 0.252 0.354 0.483
C16 -2.503 -5.009 0.964
H17 0.568 1.689 0.436
H18 -0.733 0.884 1.560
H19 0.305 0.254 0.522
H20 -0.650 2.253 0.692
H21 0.350 -0.671 -0.658
H22 0.252 -1.282 -0.449
H23 0.344 -0.811 -0.700
H24 1.930 -4.834 3.440
H25 -0.089 -1.166 0.279
H26 -0.446 0.119 0.202
H27 -0.080 -0.093 0.148
H28 -0.279 -0.167 -0.103
H29 1.093 0.575 1.279
H30 0.406 0.590 -0.141
H31 0.032 0.987 -1.322

## CC(=O)O[C@H](CBr)Cc1ccccc1

Energy above the relaxed shape: 1.261 eV

Positions:
C1 -2.606 -0.541 -3.755
C2 -2.422 -0.578 -2.180
O3 -3.113 -0.848 -1.421
O4 -1.065 -0.142 -2.035
C5 -0.685 -0.062 -0.652
C6 -1.286 1.162 0.005
Br7 -0.735 2.820 -0.850
C8 0.834 -0.118 -0.628
C9 1.370 -0.118 0.777
C10 1.293 -1.270 1.561
C11 1.754 -1.270 2.872
C12 2.301 -0.113 3.418
C13 2.383 1.040 2.645
C14 1.919 1.036 1.334
H15 -1.871 -1.156 -4.272
H16 -2.513 0.474 -4.135
H17 -3.606 -0.918 -3.935
H18 -1.103 -0.925 -0.129
H19 -2.367 1.138 -0.049
H20 -0.962 1.230 1.039
H21 1.227 0.730 -1.188
H22 1.137 -1.028 -1.149
H23 0.877 -2.176 1.139
H24 1.692 -2.171 3.465
H25 2.664 -0.112 4.435
H26 2.810 1.941 3.061
H27 1.978 1.936 0.735

Forces:
C1 -0.522 -0.252 1.295
C2 12.351 4.896 -15.097
O3 -10.880 -4.300 12.485
O4 -1.199 -0.447 1.135
C5 0.221 0.122 -0.447
C6 0.117 0.004 0.084
Br7 -0.016 -0.015 0.012
C8 0.040 -0.043 0.130
C9 0.029 -0.011 -0.027
C10 0.015 -0.001 0.022
C11 0.005 0.048 -0.007
C12 -0.002 0.000 -0.028
C13 -0.009 -0.036 0.005
C14 0.002 0.021 0.014
H15 0.004 -0.019 0.287
H16 -0.004 -0.005 0.235
H17 -0.090 -0.010 -0.292
H18 0.045 -0.037 0.109
H19 -0.040 0.047 0.022
H20 -0.027 0.033 0.021
H21 -0.024 -0.011 0.002
H22 -0.023 0.030 0.006
H23 -0.001 0.002 -0.007
H24 -0.001 -0.028 0.015
H25 -0.001 -0.001 0.013
H26 0.005 0.018 0.008
H27 0.002 -0.008 0.003

## N#CC[C@H]1C(=O)NC(=O)[C@H]1B(O)O

Energy above the relaxed shape: 0.577 eV

Positions:
N1 -0.287 0.330 2.702
C2 -0.985 0.208 1.788
C3 -1.827 -0.058 0.565
C4 -0.932 0.387 -0.670
C5 -0.561 1.866 -0.618
O6 -1.319 2.800 -0.601
N7 0.817 1.949 -0.542
C8 1.458 0.730 -0.561
O9 2.652 0.574 -0.433
C10 0.416 -0.345 -0.781
B11 0.725 -1.669 0.054
O12 1.978 -1.982 0.438
O13 -0.306 -2.526 0.290
H14 -2.625 0.752 0.612
H15 -2.150 -0.957 0.516
H16 -1.560 0.228 -1.544
H17 1.306 2.819 -0.402
H18 0.561 -0.658 -1.822
H19 2.600 -1.269 0.232
H20 -0.009 -3.304 0.770

Forces:
N1 0.055 0.193 -0.032
C2 -0.782 -0.998 -0.696
C3 2.930 9.239 0.677
C4 -0.530 -1.036 0.352
C5 -0.239 -0.109 0.398
O6 -0.009 0.004 -0.031
N7 0.010 -0.046 -0.027
C8 0.013 -0.056 0.006
O9 -0.026 0.025 0.000
C10 0.055 0.033 -0.086
B11 0.047 0.034 -0.007
O12 -0.008 0.008 -0.002
O13 -0.012 -0.028 0.010
H14 0.544 -1.360 -0.085
H15 -2.101 -5.946 -0.329
H16 0.064 0.042 -0.116
H17 -0.023 0.003 -0.020
H18 0.026 -0.004 0.000
H19 -0.007 -0.008 -0.002
H20 -0.006 0.011 -0.011

## CS(=O)(=O)[C@H]1O[C@@H]1c1ccco1

Energy above the relaxed shape: 7.130 eV

Positions:
C1 -2.801 0.580 2.290
S2 -2.127 -0.813 1.624
O3 -1.157 -1.063 2.567
O4 -2.922 -1.286 0.782
C5 -0.894 0.178 0.509
O6 0.003 0.981 1.080
C7 0.485 -0.153 0.378
C8 1.422 -0.016 -0.841
C9 2.442 -0.825 -1.147
C10 2.999 -0.301 -2.419
C11 1.956 0.529 -2.807
O12 0.852 0.572 -1.788
H13 -1.889 1.269 2.716
H14 -3.505 1.157 1.405
H15 -3.351 0.208 2.948
H16 -1.340 0.473 -0.552
H17 0.851 -0.992 1.090
H18 3.076 -1.475 -0.566
H19 3.844 -0.537 -3.159
H20 1.699 0.917 -3.641

Forces:
C1 3.221 7.052 -6.137
S2 15.475 15.556 6.720
O3 2.170 -4.916 4.354
O4 -13.885 -11.337 -12.884
C5 -4.497 -1.833 -4.403
O6 1.490 2.133 1.125
C7 3.648 -3.191 1.451
C8 -3.064 -3.758 5.969
C9 4.217 0.228 -0.688
C10 -2.819 0.696 -1.096
C11 0.773 -3.012 5.327
O12 2.573 3.178 -5.945
H13 -2.632 -1.717 -1.111
H14 2.102 -1.522 2.709
H15 -5.181 -2.198 6.385
H16 0.416 0.018 2.288
H17 -0.475 1.562 -1.110
H18 -0.567 0.074 0.627
H19 -1.382 0.142 1.799
H20 -1.583 2.845 -5.382

## C#CCOC(=O)CO[N+](=O)[O-]

Energy above the relaxed shape: 1.847 eV

Positions:
C1 2.114 1.936 2.359
C2 2.093 1.199 1.407
C3 2.079 0.314 0.248
O4 0.898 0.513 -0.552
C5 -0.200 -0.112 -0.099
O6 -0.249 -0.828 0.859
C7 -1.375 0.246 -0.984
O8 -2.534 -0.490 -0.634
N9 -2.420 -1.864 -0.962
O10 -1.148 -2.302 -1.764
O11 -3.351 -2.504 -0.581
H12 2.127 2.580 3.201
H13 2.906 0.538 -0.417
H14 2.125 -0.726 0.564
H15 -1.113 0.120 -2.030
H16 -1.657 1.280 -0.801

Forces:
C1 -0.007 -0.033 -0.051
C2 0.002 0.028 0.030
C3 -0.034 -0.003 -0.021
O4 -0.036 0.010 0.004
C5 0.040 -0.138 0.019
O6 -0.038 0.074 0.004
C7 0.248 0.168 -0.075
O8 0.452 -1.114 -0.480
N9 2.683 -1.242 -1.725
O10 -5.145 1.792 3.198
O11 1.906 0.527 -0.958
H12 0.003 0.017 0.027
H13 -0.001 -0.003 -0.002
H14 0.002 -0.013 -0.004
H15 -0.034 -0.082 0.009
H16 -0.040 0.012 0.028

## COC(=O)C/C=C\[C@H]1CO1

Energy above the relaxed shape: 9.826 eV

Positions:
C1 1.934 -2.254 0.876
O2 1.536 -0.989 0.566
C3 1.794 -0.303 -0.678
O4 2.688 -0.690 -1.365
C5 1.170 0.903 -0.692
C6 -0.277 0.829 -1.621
C7 -1.310 0.682 -0.878
C8 -1.550 0.620 0.507
C9 -2.791 1.058 1.142
O10 -2.672 -0.387 0.922
H11 1.422 -2.833 1.475
H12 3.010 -2.296 0.732
H13 1.847 -2.824 -0.161
H14 1.748 1.848 -1.425
H15 1.069 1.500 0.220
H16 -0.243 0.799 -2.344
H17 -2.253 0.485 -1.455
H18 -0.645 0.469 1.360
H19 -3.348 1.527 0.593
H20 -2.862 1.437 2.107

Forces:
C1 4.277 -0.020 -8.989
O2 -2.551 3.513 -0.141
C3 4.044 -5.106 3.432
O4 -0.152 -0.654 -1.198
C5 -3.271 8.655 -4.968
C6 3.022 1.544 41.735
C7 -4.304 -0.748 -1.867
C8 1.826 -2.035 6.102
C9 5.612 -5.408 3.445
O10 0.964 2.493 -0.453
H11 -2.456 -1.852 3.855
H12 0.503 -0.166 1.827
H13 -0.530 0.329 1.528
H14 -0.950 -3.314 2.003
H15 -0.466 -0.997 -0.003
H16 2.163 -1.503 -39.610
H17 0.510 0.409 0.573
H18 -2.261 0.433 -2.921
H19 -6.495 4.413 -6.264
H20 0.515 0.017 1.915

## C=CC/C=C/[C@H]1C[C@@H]1C(F)F

Energy above the relaxed shape: 0.259 eV

Positions:
C1 2.474 3.411 -0.790
C2 2.156 2.313 -0.103
C3 0.931 2.234 0.787
C4 -0.016 1.174 0.242
C5 -0.353 0.088 0.943
C6 -1.245 -0.949 0.417
C7 -1.576 -1.136 -0.982
C8 -0.721 -2.155 -0.297
C9 -1.257 -3.504 0.000
F10 -0.652 -4.012 1.162
F11 -2.590 -3.501 0.259
H12 3.375 3.423 -1.416
H13 1.904 4.320 -0.734
H14 2.781 1.414 -0.161
H15 1.227 1.953 1.783
H16 0.412 3.178 0.784
H17 -0.449 1.358 -0.735
H18 0.065 -0.061 1.934
H19 -2.095 -1.190 1.117
H20 -2.516 -1.458 -1.285
H21 -1.045 -0.528 -1.728
H22 0.364 -2.173 -0.424
H23 -1.057 -4.237 -0.753

Forces:
C1 0.959 -0.419 -0.376
C2 -0.256 0.199 0.328
C3 0.060 -1.000 -1.268
C4 0.263 0.395 0.749
C5 0.360 0.318 -0.561
C6 -1.863 -0.555 2.533
C7 2.052 0.750 -1.830
C8 0.767 -0.342 0.445
C9 0.272 -0.307 1.587
F10 -0.360 0.475 -0.801
F11 0.073 0.173 -0.171
H12 -0.474 0.056 0.250
H13 -0.222 0.127 0.037
H14 -0.266 0.354 -0.024
H15 0.014 0.030 0.485
H16 -0.014 0.490 0.165
H17 0.091 -0.046 0.006
H18 -0.072 -0.049 -0.062
H19 0.944 0.213 -0.738
H20 -1.559 -0.325 -0.220
H21 -0.377 -0.252 0.399
H22 -0.415 0.103 -0.341
H23 0.022 -0.388 -0.591